**Computed electron affinities of radicals (gas phase, 298.15 K, ±0.7 kcal/mol)**

radical: anion, electron affinity (kcal/mol)
CC1(C([NH])=Cc2nnc[nH]2)CCNC1N(O)C(=O)O: CC1(C([NH-])=Cc2nnc[nH]2)CCNC1N(O)C(=O)O, 53.6
CC1(C(N)=Cc2nnc[nH]2)CCNC1N([O])C(=O)O: CC1(C(N)=Cc2nnc[nH]2)CCNC1N([O-])C(=O)O, 58.5
CC1(C(N)=CC2=NN=C[N]2)CCNC1N(O)C(=O)O: CC1(C(N)=Cc2nnc[n-]2)CCNC1N(O)C(=O)O, 67.6